# Tautomeric equilibria (calculated, gas phase, 298.15 K, from a machine-learned potential, ±0.4 kcal/mol)

tautomer A	tautomer B	ΔH (A to B) (kcal/mol)	ΔG (A to B) (kcal/mol)
NCC1=NC=CCC1=S	NCc1ncccc1S	-28.8	-27.5
N=C1C=CC(=CO)N1	Nc1ccc(C=O)[nH]1	-16.0	-15.8
N=C1CC=C(C=O)N1	Nc1ccc(C=O)[nH]1	-12.2	-11.8
N=C1C=CC(C=O)N1	Nc1ccc(C=O)[nH]1	-17.6	-17.9
NC1=NC(C=O)C=C1	Nc1ccc(C=O)[nH]1	-14.1	-13.8
CSCOC(O)=NCN	CSCOC(=O)NCN	-17.0	-18.1
O=c1cc(F)cc[nH]1	Oc1cc(F)ccn1	-0.5	-0.4